Conformers of C[C@@H](C/N=C/c1cc2c(s1)C[C@H]1CCC[C@@H]1C2)c1cnn[nH]1 (computed, gas phase, atoms numbered as in the SMILES, hydrogens last, machine-learned potential, ±0.4 kJ/mol)

conformer  shape                                                                                                      relative energy (kJ/mol)
1          C1-C2-C3-N4 -174°; C2-C3-N4-C5 125°; N4-C5-C6-C7 179°; C1-C2-C18-C19 15°; hydrogen bond N22-H···N4 2.17 Å  0.0
2          C1-C2-C3-N4 62°; C2-C3-N4-C5 -125°; N4-C5-C6-C7 -179°; C1-C2-C18-C19 94°; hydrogen bond N22-H···N4 2.18 Å  0.1
3          C1-C2-C3-N4 61°; C2-C3-N4-C5 -123°; N4-C5-C6-C7 -179°; C1-C2-C18-C19 95°; hydrogen bond N22-H···N4 2.19 Å  0.1